Bond strengths (computed, isolated molecules, 298.15 K, machine-learned potential, ±2 kJ/mol)

NC(=O)N1CCN(F)CC1:

| bond | radicals formed | bond dissociation enthalpy (kJ/mol) |
| --- | --- | --- |
| N-H | [NH]C(=O)N1CCN(F)CC1 + hydrogen atom ([H]) | 447.4 |
| C-H | NC(=O)N1C[CH]N(F)CC1 + hydrogen atom ([H]) | 407.8 |
| C-N | amino radical ([NH2]) + O=[C]N1CCN(F)CC1 | 398.4 |
| C-H | NC(=O)N1[CH]CN(F)CC1 + hydrogen atom ([H]) | 391.3 |
| C-N | N[C]=O + FN1CC[N]CC1 | 371.7 |
| F-N | NC(=O)N1CC[N]CC1 + fluorine atom ([F]) | 297.8 |

CC(C)Oc1ncns1:

| bond | radicals formed | bond dissociation enthalpy (kJ/mol) |
| --- | --- | --- |
| C-H | CC(C)Oc1n[c]ns1 + hydrogen atom ([H]) | 470.1 |
| C-O | CC(C)[O] + [c]1ncns1 | 452.6 |
| C-H | [CH2]C(C)Oc1ncns1 + hydrogen atom ([H]) | 432.3 |
| C-H | C[C](C)Oc1ncns1 + hydrogen atom ([H]) | 416.7 |
| C-C | methyl radical ([CH3]) + C[CH]Oc1ncns1 | 378.5 |
| C-O | isopropyl radical (C[CH]C) + [O]c1ncns1 | 294.0 |

FC(F)c1cccc(C=COc2ccccc2)c1:

| bond | radicals formed | bond dissociation enthalpy (kJ/mol) |
| --- | --- | --- |
| C-C | FC(F)c1c[c]ccc1 + [CH]=COc1ccccc1 | 503.8 |
| C-H | FC(F)c1[c]ccc(C=COc2ccccc2)c1 + hydrogen atom ([H]) | 478.7 |
| C-H | FC(F)c1cccc(C=COc2cc[c]cc2)c1 + hydrogen atom ([H]) | 475.5 |
| C-H | FC(F)c1cccc(C=COc2[c]cccc2)c1 + hydrogen atom ([H]) | 473.6 |
| C-H | FC(F)c1[c]c(C=COc2ccccc2)ccc1 + hydrogen atom ([H]) | 472.8 |
| C-H | FC(F)c1cc[c]c(C=COc2ccccc2)c1 + hydrogen atom ([H]) | 472.7 |
| C-H | FC(F)c1c[c]cc(C=COc2ccccc2)c1 + hydrogen atom ([H]) | 472.5 |
| C-H | FC(F)c1cccc(C=COc2c[c]ccc2)c1 + hydrogen atom ([H]) | 471.6 |
| C-H | FC(F)c1cccc(C=[C]Oc2ccccc2)c1 + hydrogen atom ([H]) | 456.6 |
| C-F | fluorine atom ([F]) + F[CH]c1cccc(C=COc2ccccc2)c1 | 453.2 |
| C-H | FC(F)c1cccc([C]=COc2ccccc2)c1 + hydrogen atom ([H]) | 452.9 |
| C-C | F[CH]F + [c]1cccc(C=COc2ccccc2)c1 | 444.5 |
| C-H | F[C](F)c1cccc(C=COc2ccccc2)c1 + hydrogen atom ([H]) | 396.2 |
| C-O | [CH]=Cc1cccc(C(F)F)c1 + phenoxy radical ([O]c1ccccc1) | 335.2 |
| C-O | [O]C=Cc1cccc(C(F)F)c1 + phenyl radical ([c]1ccccc1) | 300.7 |

Fc1ccoc1:

| bond | radicals formed | bond dissociation enthalpy (kJ/mol) |
| --- | --- | --- |
| C-F | fluorine atom ([F]) + [c]1ccoc1 | 531.8 |
| C-H | Fc1[c]occ1 + hydrogen atom ([H]) | 510.3 |
| C-H | Fc1[c]coc1 + hydrogen atom ([H]) | 508.4 |
| C-H | Fc1c[c]oc1 + hydrogen atom ([H]) | 501.3 |

COP(=O)(CC(N)=O)OC:

| bond | radicals formed | bond dissociation enthalpy (kJ/mol) |
| --- | --- | --- |
| N-H | COP(=O)(CC([NH])=O)OC + hydrogen atom ([H]) | 477.6 |
| O-P | methoxy radical (C[O]) + CO[P](=O)CC(N)=O | 462.2 |
| C-N | COP(=O)(C[C]=O)OC + amino radical ([NH2]) | 431.7 |
| C-H | [CH2]OP(=O)(CC(N)=O)OC + hydrogen atom ([H]) | 422.2 |
| C-H | COP(=O)([CH]C(N)=O)OC + hydrogen atom ([H]) | 408.3 |
| C-O | methyl radical ([CH3]) + COP([O])(=O)CC(N)=O | 386.4 |
| C-P | CO[P](=O)OC + [CH2]C(N)=O | 380.8 |
| C-C | [CH2]P(=O)(OC)OC + N[C]=O | 377.3 |

CC(C)(C)CC(=O)C=CCC=O:

| bond | radicals formed | bond dissociation enthalpy (kJ/mol) |
| --- | --- | --- |
| C-H | CC(C)(C)CC(=O)[C]=CCC=O + hydrogen atom ([H]) | 459.2 |
| C-H | CC(C)(C)CC(=O)C=[C]CC=O + hydrogen atom ([H]) | 450.0 |
| C-H | [CH2]C(C)(C)CC(=O)C=CCC=O + hydrogen atom ([H]) | 428.4 |
| C-C | CC(C)(C)C[C]=O + [CH]=CCC=O | 397.8 |
| C-C | [CH]=CC(=O)CC(C)(C)C + [CH2]C=O | 390.8 |
| C-H | CC(C)(C)[CH]C(=O)C=CCC=O + hydrogen atom ([H]) | 385.2 |
| C-H | CC(C)(C)CC(=O)C=CC[C]=O + hydrogen atom ([H]) | 373.8 |
| C-C | methyl radical ([CH3]) + C[C](C)CC(=O)C=CCC=O | 359.7 |
| C-C | [CH2]C(C)(C)C + O=[C]C=CCC=O | 349.1 |
| C-C | tert-butyl radical (C[C](C)C) + [CH2]C(=O)C=CCC=O | 336.9 |
| C-H | CC(C)(C)CC(=O)C=C[CH]C=O + hydrogen atom ([H]) | 333.0 |
| C-C | [CH2]C=CC(=O)CC(C)(C)C + formyl radical ([CH]=O) | 272.3 |

C#CCC(=O)F:

| bond | radicals formed | bond dissociation enthalpy (kJ/mol) |
| --- | --- | --- |
| C-H | [C]#CCC(=O)F + hydrogen atom ([H]) | 561.0 |
| C-F | C#CC[C]=O + fluorine atom ([F]) | 505.0 |
| C-C | [C]#C + [CH2]C(=O)F | 493.2 |
| C-H | C#C[CH]C(=O)F + hydrogen atom ([H]) | 357.6 |
| C-C | C#C[CH2] + O=[C]F | 343.6 |

CN(C)CC(=O)CC(O)c1ccc(Cl)cc1:

| bond | radicals formed | bond dissociation enthalpy (kJ/mol) |
| --- | --- | --- |
| C-H | CN(C)CC(=O)CC(O)c1c[c]c(Cl)cc1 + hydrogen atom ([H]) | 478.4 |
| C-H | CN(C)CC(=O)CC(O)c1[c]cc(Cl)cc1 + hydrogen atom ([H]) | 469.5 |
| O-H | CN(C)CC(=O)CC([O])c1ccc(Cl)cc1 + hydrogen atom ([H]) | 454.4 |
| C-C | CN(C)CC(=O)C[CH]O + Clc1cc[c]cc1 | 413.3 |
| C-Cl | CN(C)CC(=O)CC(O)c1cc[c]cc1 + chlorine atom ([Cl]) | 407.1 |
| C-H | CN(C)CC(=O)[CH]C(O)c1ccc(Cl)cc1 + hydrogen atom ([H]) | 394.3 |
| C-H | [CH2]N(C)CC(=O)CC(O)c1ccc(Cl)cc1 + hydrogen atom ([H]) | 392.5 |
| C-C | CN(C)C[C]=O + [CH2]C(O)c1ccc(Cl)cc1 | 361.9 |
| C-O | CN(C)CC(=O)C[CH]c1ccc(Cl)cc1 + hydroxyl radical ([OH]) | 356.2 |
| C-H | CN(C)CC(=O)C[C](O)c1ccc(Cl)cc1 + hydrogen atom ([H]) | 339.5 |
| C-N | methyl radical ([CH3]) + C[N]CC(=O)CC(O)c1ccc(Cl)cc1 | 330.9 |
| C-C | [CH2]N(C)C + O=[C]CC(O)c1ccc(Cl)cc1 | 321.5 |
| C-H | CN(C)[CH]C(=O)CC(O)c1ccc(Cl)cc1 + hydrogen atom ([H]) | 321.0 |
| C-N | C[N]C + [CH2]C(=O)CC(O)c1ccc(Cl)cc1 | 307.6 |
| C-C | [CH2]C(=O)CN(C)C + O[CH]c1ccc(Cl)cc1 | 298.1 |